**Geometry, calculated (gas phase, Å, at the energy minimum)**

25
C8H14O3
H 2.19 -1.06 0.75
H -2.75 -0.87 -1.20
H 2.20 1.64 -1.71
H 3.00 0.37 0.14
C -0.18 -0.75 -0.71
O -3.22 -0.56 -0.42
H -0.01 -0.82 2.06
H -2.76 -0.08 1.48
C 1.25 0.77 1.36
H -0.06 -1.77 -0.33
O 0.27 1.61 -2.26
H 1.75 -0.89 -1.63
C -0.13 0.17 1.61
C 1.23 -0.20 -0.96
C -2.29 -0.60 0.64
C 1.23 1.12 -1.70
O -0.89 -0.89 -1.94
H -0.90 -0.02 -2.34
H 1.13 1.79 0.98
C -0.95 0.05 0.33
C 2.02 -0.06 0.34
H -0.68 0.78 2.34
H -1.15 1.05 -0.07
H -2.11 -1.64 0.96
H 1.81 0.84 2.29

Structure: O=C[C@H]1CCC[C@H](CO)[C@H]1O